Acidities of Oc1ccc(S)cn1 (computed, gas phase, 298.15 K, machine-learned potential, ±0.5 kcal/mol)

| ion formed | atom | deprotonation enthalpy (kcal/mol) |
| --- | --- | --- |
| Oc1ccc([S-])cn1 | S | 336.0 |
| [O-]c1ccc(S)cn1 | O | 341.1 |